Distorted molecules: computed positions (Å) and forces (meV/Å, ±9); atoms in the order of the SMILES, hydrogens last

**CC(=O)NC(=S)NN(C)C**

Energy above the relaxed shape: 431 meV

C1: at (-2.518, -1.961, 2.023); force (-1874, 44, 1305)
C2: at (-1.882, -1.029, 1.103); force (4547, -1198, 804)
O3: at (-2.384, -0.173, 0.467); force (-1952, 1674, -1272)
N4: at (-0.451, -1.205, 1.083); force (-1402, 196, -367)
C5: at (0.517, -0.533, 0.344); force (-1606, 1735, -533)
S6: at (2.073, -0.909, 0.558); force (1442, -526, 79)
N7: at (0.013, 0.475, -0.437); force (1799, -1451, 986)
N8: at (0.733, 1.340, -1.232); force (227, -658, -1928)
C9: at (1.594, 2.243, -0.532); force (814, 533, -163)
C10: at (1.422, 0.634, -2.363); force (-1273, 1414, 469)
H11: at (-2.805, -1.424, 2.956); force (404, -300, -569)
H12: at (-3.463, -2.225, 1.574); force (-319, -296, -88)
H13: at (-1.979, -2.856, 2.278); force (381, -98, -58)
H14: at (-0.031, -1.921, 1.637); force (-9, -398, 323)
H15: at (-0.954, 0.603, -0.390); force (-1600, 374, -137)
H16: at (1.015, 2.707, 0.254); force (24, 346, 121)
H17: at (2.463, 1.748, -0.099); force (109, -14, 159)
H18: at (1.973, 2.993, -1.263); force (-469, -383, 585)
H19: at (1.730, 1.380, -3.090); force (104, 194, 99)
H20: at (0.688, 0.022, -2.851); force (-237, -473, -103)
H21: at (2.256, 0.077, -2.030); force (889, -716, 291)

**CC#CNC(=O)Nc1cccs1**

Energy above the relaxed shape: 262 meV

C1: at (-0.478, 2.606, 3.304); force (171, -2214, -887)
C2: at (0.124, 2.401, 1.964); force (-219, 211, 902)
C3: at (0.661, 2.264, 0.895); force (118, 73, -421)
N4: at (1.199, 2.092, -0.329); force (-302, -990, -261)
C5: at (1.051, 0.938, -1.124); force (453, 1031, 44)
O6: at (1.582, 0.862, -2.220); force (-318, -81, 620)
N7: at (0.283, -0.011, -0.551); force (-97, 266, 581)
C8: at (0.037, -1.226, -1.126); force (-1922, -2163, 599)
C9: at (-0.800, -2.238, -0.578); force (878, 2477, 1538)
C10: at (-0.889, -3.341, -1.398); force (-490, -1586, -930)
C11: at (-0.230, -3.209, -2.598); force (41, 734, 880)
S12: at (0.559, -1.671, -2.660); force (481, -547, -1241)
H13: at (-1.526, 2.802, 3.202); force (-523, 258, 77)
H14: at (0.007, 3.381, 3.822); force (565, 1070, 586)
H15: at (-0.365, 1.672, 3.903); force (-69, 680, -385)
H16: at (1.774, 2.778, -0.758); force (300, 529, -78)
H17: at (-0.128, 0.150, 0.360); force (201, 151, -205)
H18: at (-1.266, -2.124, 0.431); force (459, -202, -1094)
H19: at (-1.449, -4.241, -1.138); force (189, 355, -76)
H20: at (-0.138, -3.927, -3.384); force (82, -54, -252)

**C/N=C(\N)C[C@H]1CO1**

Energy above the relaxed shape: 330 meV

C1: at (2.089, -2.068, 0.614); force (-89, -183, -1042)
N2: at (1.401, -1.286, -0.431); force (-911, 549, 501)
C3: at (0.296, -0.698, -0.058); force (1792, -1898, 1182)
N4: at (-0.259, -0.849, 1.208); force (-1674, 1765, -55)
C5: at (-0.499, 0.118, -1.000); force (3074, 823, -508)
C6: at (-0.553, 1.530, -0.555); force (-1056, 1632, 147)
C7: at (-1.779, 2.348, -0.792); force (1355, -1703, 1480)
O8: at (-1.456, 1.799, 0.549); force (70, 400, -1147)
H9: at (2.345, -1.462, 1.469); force (158, 300, 388)
H10: at (3.015, -2.497, 0.200); force (-408, 301, 131)
H11: at (1.476, -2.905, 0.959); force (-97, 9, 19)
H12: at (-0.952, -0.092, 1.448); force (1106, -1323, -277)
H13: at (0.283, -1.164, 1.991); force (250, -23, -203)
H14: at (0.063, 0.066, -1.938); force (-256, 39, 3)
H15: at (-1.433, -0.275, -1.135); force (-2518, -926, -262)
H16: at (0.384, 2.102, -0.489); force (-311, -499, 26)
H17: at (-2.620, 1.889, -1.239); force (-665, -436, -385)
H18: at (-1.722, 3.394, -0.856); force (181, 1173, 3)

**O=C(O)C[C@H](Cl)CCC(F)(F)F**

Energy above the relaxed shape: 1688 meV

O1: at (-0.114, 2.551, 0.813); force (368, -176, -543)
C2: at (0.106, 1.829, 1.745); force (-839, 998, 1747)
O3: at (0.743, 2.244, 2.860); force (361, -301, -2)
C4: at (-0.517, 0.507, 2.027); force (5967, -3826, -4618)
C5: at (-0.912, -0.121, 0.641); force (-2619, 1426, 326)
Cl6: at (-1.961, -1.553, 0.969); force (313, -242, 113)
C7: at (0.190, -0.422, -0.328); force (-388, -3404, 1756)
C8: at (-0.260, -0.941, -1.647); force (-1481, -1550, -1238)
C9: at (0.895, -1.217, -2.611); force (-6631, -7296, 2757)
F10: at (0.404, -1.648, -3.785); force (106, 73, -550)
F11: at (1.645, -2.224, -2.133); force (664, -537, 48)
F12: at (1.542, -0.244, -2.728); force (6252, 8147, -1946)
H13: at (0.998, 3.159, 2.744); force (121, 368, -181)
H14: at (-1.307, 0.556, 2.605); force (-3760, 459, 3005)
H15: at (0.287, -0.271, 2.464); force (-1750, 1985, -524)
H16: at (-1.682, 0.565, 0.168); force (1158, -519, 424)
H17: at (0.794, -1.248, 0.146); force (-156, 928, -338)
H18: at (0.742, 0.434, -0.401); force (1678, 2190, -393)
H19: at (-0.879, -0.218, -2.185); force (-126, 21, 169)
H20: at (-0.867, -1.898, -1.551); force (761, 1254, -12)